Calculated interaction energies (isolated molecules, molecules kept rigid in the shapes that they have in contact, zero with the same shapes far apart, machine-learned potential, ±0.4 kJ/mol)

pyridinium (c1cc[nH+]cc1) and benzene (c1ccccc1), H···C:

distance (Å)  interaction energy (kJ/mol)
1.85          -44.6
2.05          -60.3
2.25          -64.0
2.45          -61.7
2.65          -56.7
2.95          -47.9
3.25          -39.6
3.75          -28.7
4.25          -20.9
5.25          -11.8
6.25          -6.7
8.25          -2.8

chloromethane (CCl) and methylphosphine (CP), Cl···P:

distance (Å)  interaction energy (kJ/mol)
3.27          -6.5
3.47          -10.6
3.67          -11.6
3.87          -11.0
4.07          -9.8
4.37          -7.7
4.67          -5.9
5.17          -3.6
5.67          -2.3
6.67          -1.0
7.67          -0.5
9.67          -0.2

O/N=C(/Cl)CS and methylamine (CN), H···N:

distance (Å)  interaction energy (kJ/mol)
1.35          -15.6
1.55          -47.3
1.75          -54.0
1.95          -50.4
2.15          -43.3
2.45          -32.1
2.75          -23.1
3.25          -13.3
3.75          -8.0
4.75          -3.3
5.75          -1.5
7.75          -0.5

hydroxylamine (NO) and bromine (BrBr), N···Br:

distance (Å)  interaction energy (kJ/mol)
2.13          -7.2
2.33          -28.5
2.53          -33.0
2.73          -30.7
2.93          -26.0
3.23          -18.6
3.53          -12.8
4.03          -6.7
4.53          -3.6
5.53          -1.1
6.53          -0.3
8.53          -0.1